Computed conformers (gas phase, atoms numbered as in the SMILES, hydrogens last, machine-learned potential, ±0.1 kcal/mol):

C=C[C@@H]1CC[C@H](OC)CC1

conformer: shape | energy above the lowest (kcal/mol)
1: C1-C2-C3-C4 -119°; C5-C6-O7-C8 171°; C2 on C3 equatorial; O7 on C6 axial | 0.00
2: C1-C2-C3-C4 2°; C5-C6-O7-C8 68°; C2 on C3 equatorial; O7 on C6 axial | 0.46
3: C1-C2-C3-C4 -123°; C5-C6-O7-C8 159° | 5.78
4: C1-C2-C3-C4 -123°; C5-C6-O7-C8 65° | 5.84
5: C1-C2-C3-C4 -122°; C5-C6-O7-C8 160° | 6.01

CO[C@](O)(Cl)CC=O

1: C1-O2-C3-O4 48°; O2-C3-O4-H12 172°; O2-C3-C6-C7 -175°; C3-C6-C7-O8 20°; hydrogen bond O4-H···O8 1.91 Å | 0.00
2: C1-O2-C3-O4 50°; O2-C3-O4-H12 71°; O2-C3-C6-C7 -72°; C3-C6-C7-O8 -20°; hydrogen bond O4-H···O8 1.92 Å | 1.67
3: C1-O2-C3-O4 -176°; O2-C3-O4-H12 -44°; O2-C3-C6-C7 -53°; C3-C6-C7-O8 124° | 2.92
4: C1-O2-C3-O4 51°; O2-C3-O4-H12 -86°; O2-C3-C6-C7 50°; C3-C6-C7-O8 -146° | 3.71
5: C1-O2-C3-O4 52°; O2-C3-O4-H12 -86°; O2-C3-C6-C7 -62°; C3-C6-C7-O8 147° | 3.92

CO[C@H]1C[C@]1(NO[Si](C)(C)C)O[C@@]12CCCC[C@H]1[C@@H]1CCC[C@@H]1N2

1: C1-O2-C3-C4 78°; C4-C5-N6-O7 -63°; C5-N6-O7-Si8 -145°; N6-O7-Si8-C9 -61°; C4-C5-O12-C13 5°; O12 on C13 axial; N24 on C13 equatorial; C19 on C18 equatorial; hydrogen bond N6-H···O2 2.15 Å | 0.00
2: C1-O2-C3-C4 -162°; C4-C5-N6-O7 -39°; C5-N6-O7-Si8 -111°; N6-O7-Si8-C9 74°; C4-C5-O12-C13 -126°; O12 on C13 axial; N24 on C13 equatorial; C19 on C18 equatorial; hydrogen bond N6-H···O2 2.23 Å | 0.55
3: C1-O2-C3-C4 75°; C4-C5-N6-O7 -10°; C5-N6-O7-Si8 -113°; N6-O7-Si8-C9 177°; C4-C5-O12-C13 -141°; O12 on C13 axial; N24 on C13 equatorial; C19 on C18 equatorial | 1.19
4: C1-O2-C3-C4 79°; C4-C5-N6-O7 -58°; C5-N6-O7-Si8 -171°; N6-O7-Si8-C9 -60°; C4-C5-O12-C13 -164°; hydrogen bond N6-H···O2 2.15 Å | 1.58
5: C1-O2-C3-C4 76°; C4-C5-N6-O7 136°; C5-N6-O7-Si8 -147°; N6-O7-Si8-C9 64°; C4-C5-O12-C13 -177°; O12 on C13 axial; N24 on C13 equatorial; C19 on C18 equatorial; hydrogen bond N6-H···N24 2.16 Å | 1.88

CO[C@H]1C[C@]1(NO[Si](C)(C)C)O[C@@]12CCCC[C@@H]1[C@H]1CCC[C@H]1N2

1: C1-O2-C3-C4 -166°; C4-C5-N6-O7 154°; C5-N6-O7-Si8 -156°; N6-O7-Si8-C9 66°; C4-C5-O12-C13 84°; O12 on C13 axial; N24 on C13 equatorial; C19 on C18 axial; hydrogen bond N6-H···N24 2.08 Å | 0.00
2: C1-O2-C3-C4 -169°; C4-C5-N6-O7 137°; C5-N6-O7-Si8 -150°; N6-O7-Si8-C9 63°; C4-C5-O12-C13 -164°; O12 on C13 axial; N24 on C13 equatorial; C19 on C18 axial; hydrogen bond N24-H···O7 2.05 Å | 0.63
3: C1-O2-C3-C4 78°; C4-C5-N6-O7 156°; C5-N6-O7-Si8 -146°; N6-O7-Si8-C9 -177°; C4-C5-O12-C13 85°; O12 on C13 axial; N24 on C13 equatorial; C19 on C18 axial; hydrogen bond N6-H···N24 2.09 Å | 1.01
4: C1-O2-C3-C4 -151°; C4-C5-N6-O7 -71°; C5-N6-O7-Si8 135°; N6-O7-Si8-C9 -61°; C4-C5-O12-C13 81°; O12 on C13 axial; N24 on C13 equatorial; C19 on C18 axial; hydrogen bond N24-H···O7 2.22 Å | 1.14
5: C1-O2-C3-C4 -162°; C4-C5-N6-O7 -50°; C5-N6-O7-Si8 -113°; N6-O7-Si8-C9 -48°; C4-C5-O12-C13 -156°; O12 on C13 axial; N24 on C13 equatorial; C19 on C18 axial; hydrogen bond N6-H···O2 2.23 Å | 1.92

CSc1ccc(S(C)(=O)=O)c2c1CC[C@H](C)CS2

1: C1-S2-C3-C4 1°; C5-C6-S7-C8 111° | 0.00
2: C1-S2-C3-C4 1°; C5-C6-S7-C8 -110° | 0.90
3: C1-S2-C3-C4 102°; C5-C6-S7-C8 -119° | 2.75
4: C1-S2-C3-C4 -87°; C5-C6-S7-C8 -110° | 3.22
5: C1-S2-C3-C4 -94°; C5-C6-S7-C8 -112° | 3.34

CC(C)[C@H]1CC[C@@H](C(C)C)[C@H](C2CC2)C1

1: C1-C2-C4-C5 -67°; C6-C7-C8-C9 -49°; C7-C11-C12-C13 153°; C2 on C4 equatorial; C8 on C7 axial; C12 on C11 axial | 0.00
2: C1-C2-C4-C5 55°; C6-C7-C8-C9 78°; C7-C11-C12-C13 154°; C2 on C4 equatorial; C8 on C7 axial; C12 on C11 axial | 2.78
3: C1-C2-C4-C5 -68°; C6-C7-C8-C9 78°; C7-C11-C12-C13 154°; C2 on C4 equatorial; C8 on C7 axial; C12 on C11 axial | 2.79
4: C1-C2-C4-C5 56°; C6-C7-C8-C9 -73°; C7-C11-C12-C13 162° | 3.02
5: C1-C2-C4-C5 -68°; C6-C7-C8-C9 -73°; C7-C11-C12-C13 161° | 3.30